Geometry (computed, isolated molecules, Å, at the energy minimum):

17
C4H8BClO3
C -0.4011 0.2398 -1.4954
H 1.1546 -0.8634 -2.4921
H 0.0364 -2.0069 -0.6407
H -1.6041 0.1429 1.4539
H 0.0114 -0.0576 -3.5759
C -0.3624 -0.1731 -0.2219
C -0.7525 0.6313 0.9672
O 0.3757 1.8845 2.8441
H -0.8232 1.2098 -1.7074
O 1.3348 -0.1790 2.2842
Cl -0.7663 -2.1509 -2.8297
O 0.0823 -1.4214 0.1262
C 0.1166 -0.5705 -2.6278
B 0.3843 0.7678 2.0665
H -1.0869 1.6182 0.6546
H 1.0717 1.8568 3.5044
H 1.2288 -0.9283 1.6899
SMILES: OB(O)C/C(O)=C/CCl

57
C19H35NSSi
C 4.2369 -0.3705 1.1847
H 2.4852 -2.3214 1.6516
H 1.7774 3.4678 1.5933
C 2.9796 1.9152 -0.1594
H -0.6813 0.5872 -2.3053
H -3.6019 -0.3510 -2.1372
H -2.4652 -0.7082 -3.4307
H 1.1431 -3.8846 2.4270
C 0.6714 -1.6023 0.7568
C -2.4054 -1.1283 0.1619
H -2.6854 2.1448 0.3133
C -0.2074 3.5448 -1.1919
C -0.8235 -1.9992 -1.7247
C -1.1982 -0.8313 -0.7782
H -0.9199 -2.8938 0.6544
C 0.7255 3.2310 1.7216
N -0.0423 -2.7379 1.1211
H -1.9076 1.2913 1.6481
H -4.8933 -3.6138 1.2743
H 0.7887 3.7877 -1.5641
H -3.0267 0.9375 -3.1907
H -2.0283 3.0437 1.6702
H 4.4851 0.4388 1.8724
C -4.3002 -2.7029 1.2980
C 2.1359 0.7469 0.2941
H -0.6914 4.4796 -0.9016
C 0.7477 0.7135 0.0131
H 4.8615 -0.2442 0.3004
H 3.7806 2.1225 0.5527
H 0.6336 2.5918 2.6025
Si -0.1351 2.3842 0.2774
H -0.3814 -2.8528 -1.2226
H -3.1415 -0.3277 0.0854
H -0.7738 3.1165 -2.0191
H 4.1638 0.7286 -1.5544
H 4.2135 2.4661 -1.8650
C -1.5689 0.3239 -1.7264
C 2.7702 -0.3721 0.8443
H 2.3870 2.8233 -0.2314
H -4.9675 -1.8434 1.2892
H -1.6916 -2.3511 -2.2794
S -3.2478 -2.7030 -0.1623
C -1.8589 2.1825 1.0202
C 2.0099 -1.4939 1.1438
H -3.6950 -2.6904 2.2027
H 4.5160 -1.3097 1.6588
H -2.0706 -1.1649 1.1997
H 2.7723 1.5256 -2.2741
C 3.5734 1.6438 -1.5444
C -2.7296 0.0259 -2.6728
H 1.3963 -4.2483 0.7139
H 0.1945 4.1614 1.9383
H -1.8387 1.2000 -1.1497
C 0.6463 -3.9643 1.4601
H -0.0921 -1.6258 -2.4422
C 0.0673 -0.5301 0.0510
H -0.0923 -4.7588 1.5312
SMILES: CCc1c(C)cc(NC)c([C@](C)(CC)CSC)c1[Si](C)(C)C

39
C12H19BN2O4S
H 2.6775 2.4922 1.4339
H 2.9581 -0.1296 -0.0938
S -3.4501 0.1038 0.4610
C 0.1932 1.5548 0.7667
C 0.5094 -1.7939 -0.5224
H 3.4051 2.2763 -0.1453
H -3.6028 -0.8979 -1.6386
C 0.4026 0.0607 0.9853
H -1.2144 -1.3510 1.3870
O -2.9325 1.9068 -2.1286
H -2.2933 1.2698 2.1105
O 0.4405 -2.1568 -1.8201
H 1.0739 3.2289 -0.2564
H 3.8033 0.3271 1.3693
C -0.9051 -0.3465 1.6599
C 2.8582 0.4338 0.8360
H 0.2984 2.0093 1.7669
C 0.5011 -3.5362 -1.7767
C -2.7555 -0.4457 -1.1157
H 1.1823 1.7031 -1.1237
H -3.6688 1.9049 -1.5120
N 0.6017 -2.7611 0.3269
H -0.7777 -0.3268 2.7416
H -0.6124 -0.1510 -2.6381
H -1.5722 2.5254 0.2414
O 0.4477 -0.4909 -0.3651
C -1.9323 0.7357 1.2258
O -1.1162 0.6455 -2.8114
B -2.2001 0.7608 -1.9956
H 1.8931 -1.2459 1.8335
H 0.6651 -4.8884 -0.0700
H 1.6870 0.2992 2.6541
H -2.0361 -1.2463 -0.9415
N -1.1859 1.5936 0.3115
H 0.4676 -4.0499 -2.7169
C 1.2462 2.1583 -0.1361
C 2.6142 1.9102 0.5093
C 0.5975 -3.9005 -0.4864
C 1.7322 -0.1819 1.6739
SMILES: OB(O)CS[C@H]1C[C@]2(Oc3ncco3)CCCC[C@H]2N1